**Giraffe cut from magnesium oxide, Mg27O27, heated, 1.5 ps at each temperature, computed**

| temperature (K) | bonds left from before heating | pieces | outcome |
| --- | --- | --- | --- |
| 300 | 99% | 1 | bends but holds |
| 700 | 96% | 1 | bends but holds |
| 1100 | 91% | 1 | bends but holds |
| 1600 | 86% | 1 | bends but holds |
| 2200 | 85% | 1 | bends but holds |

* * *

**Octopus cut from zinc sulfide, Zn10S10**

Root-mean-square spreads of the atoms along three axes (Å): as cut 3.7 × 2.3 × 1.1, relaxed 3.2 × 1.6 × 1.4

Energy released: 16.8 eV, ±2%